Computed enthalpies of isomers (gas phase, 298.15 K)

**C8H8O2 (±0.009 eV)**

| isomer | relative enthalpy (eV) |
| --- | --- |
| C#C/C=C\C(=O)C[C@H]1CO1 | 0.057 |
| C#C/C=C/C(=O)C[C@H]1CO1 | 0.000 |

**C5H11FN2O (±0.008 eV)**

| isomer | relative enthalpy (eV) |
| --- | --- |
| ON[C@H]1CC[C@@H](F)CN1 | 0.036 |
| ON[C@H]1CC[C@H](F)CN1 | 0.000 |

**C10H7N3O (±0.03 eV)**

| isomer | relative enthalpy (eV) |
| --- | --- |
| C=Cc1c(C=O)ncc2nccnc12 | 0.000 |
| COc1ccc2nnc(C#N)cc2c1 | 0.404 |
| C#Cc1n[nH]c2cc(/C=N/O)ccc12 | 2.284 |